# Effects of one substituent, calculated (gas phase, 298.15 K, machine-learned potential, ±0.02 eV)

## Bond dissociation enthalpy

substituent: molecule | product | bond dissociation enthalpy (eV)
acetyl: CC(=O)C(C)NC(=O)c1ccccc1 | CC(=O)C(C)NC(=O)c1[c]cccc1 + [H] | 4.824
H: CCNC(=O)c1ccccc1 | CCNC(=O)c1[c]cccc1 + [H] | 4.796
trifluoromethyl: CC(NC(=O)c1ccccc1)C(F)(F)F | CC(NC(=O)c1[c]cccc1)C(F)(F)F + [H] | 4.805
acetamido: CC(=O)NC(C)NC(=O)c1ccccc1 | CC(=O)NC(C)NC(=O)c1[c]cccc1 + [H] | 4.825
nitro: CC(NC(=O)c1ccccc1)[N+](=O)[O-] | CC(NC(=O)c1[c]cccc1)[N+](=O)[O-] + [H] | 4.817
acetoxy: CC(=O)OC(C)NC(=O)c1ccccc1 | CC(=O)OC(C)NC(=O)c1[c]cccc1 + [H] | 4.823
ethyl: CCC(C)NC(=O)c1ccccc1 | CCC(C)NC(=O)c1[c]cccc1 + [H] | 4.794
ethynyl: C#CC(C)NC(=O)c1ccccc1 | C#CC(C)NC(=O)c1[c]cccc1 + [H] | 4.804
vinyl: C=CC(C)NC(=O)c1ccccc1 | C=CC(C)NC(=O)c1[c]cccc1 + [H] | 4.801
formyl: CC(C=O)NC(=O)c1ccccc1 | CC(C=O)NC(=O)c1[c]cccc1 + [H] | 4.821
bromo: CC(Br)NC(=O)c1ccccc1 | CC(Br)NC(=O)c1[c]cccc1 + [H] | 4.794
hydroxymethyl: CC(CO)NC(=O)c1ccccc1 | CC(CO)NC(=O)c1[c]cccc1 + [H] | 4.791
dimethylamino: CC(NC(=O)c1ccccc1)N(C)C | CC(NC(=O)c1[c]cccc1)N(C)C + [H] | 4.796
carbamoyl: CC(NC(=O)c1ccccc1)C(N)=O | CC(NC(=O)c1[c]cccc1)C(N)=O + [H] | 4.806
hydroxy: CC(O)NC(=O)c1ccccc1 | CC(O)NC(=O)c1[c]cccc1 + [H] | 4.819
methoxy: COC(C)NC(=O)c1ccccc1 | COC(C)NC(=O)c1[c]cccc1 + [H] | 4.795
fluoro: CC(F)NC(=O)c1ccccc1 | CC(F)NC(=O)c1[c]cccc1 + [H] | 4.794
methylthio: CSC(C)NC(=O)c1ccccc1 | CSC(C)NC(=O)c1[c]cccc1 + [H] | 4.795
methoxycarbonyl: COC(=O)C(C)NC(=O)c1ccccc1 | COC(=O)C(C)NC(=O)c1[c]cccc1 + [H] | 4.815
tert-butyl: CC(NC(=O)c1ccccc1)C(C)(C)C | CC(NC(=O)c1[c]cccc1)C(C)(C)C + [H] | 4.815
amino: CC(N)NC(=O)c1ccccc1 | CC(N)NC(=O)c1[c]cccc1 + [H] | 4.799
carboxy: CC(NC(=O)c1ccccc1)C(=O)O | CC(NC(=O)c1[c]cccc1)C(=O)O + [H] | 4.819
mercapto: CC(S)NC(=O)c1ccccc1 | CC(S)NC(=O)c1[c]cccc1 + [H] | 4.811
isopropyl: CC(C)C(C)NC(=O)c1ccccc1 | CC(C)C(C)NC(=O)c1[c]cccc1 + [H] | 4.792
aminomethyl: CC(CN)NC(=O)c1ccccc1 | CC(CN)NC(=O)c1[c]cccc1 + [H] | 4.815
phenyl: CC(NC(=O)c1ccccc1)c1ccccc1 | CC(NC(=O)c1[c]cccc1)c1ccccc1 + [H] | 4.817
chloro: CC(Cl)NC(=O)c1ccccc1 | CC(Cl)NC(=O)c1[c]cccc1 + [H] | 4.794
cyclopropyl: CC(NC(=O)c1ccccc1)C1CC1 | CC(NC(=O)c1[c]cccc1)C1CC1 + [H] | 4.799
benzyl: CC(Cc1ccccc1)NC(=O)c1ccccc1 | CC(Cc1ccccc1)NC(=O)c1[c]cccc1 + [H] | 4.806
methyl: CC(C)NC(=O)c1ccccc1 | CC(C)NC(=O)c1[c]cccc1 + [H] | 4.797
cyano: CC(C#N)NC(=O)c1ccccc1 | CC(C#N)NC(=O)c1[c]cccc1 + [H] | 4.811
methylsulfonyl: CC(NC(=O)c1ccccc1)S(C)(=O)=O | CC(NC(=O)c1[c]cccc1)S(C)(=O)=O + [H] | 4.811

substituent: molecule | product | bond dissociation enthalpy (eV)
carbamoyl: CP(C)c1cccc(CC(N)=O)c1 | CP(C)c1cc[c]c(CC(N)=O)c1 + [H] | 4.895
cyclobutyl: CP(C)c1cccc(CC2CCC2)c1 | CP(C)c1cc[c]c(CC2CCC2)c1 + [H] | 4.878
2-furyl: CP(C)c1cccc(Cc2ccco2)c1 | CP(C)c1cc[c]c(Cc2ccco2)c1 + [H] | 4.897
H: Cc1cccc(P(C)C)c1 | Cc1[c]ccc(P(C)C)c1 + [H] | 4.876
2-oxopropyl: CC(=O)CCc1cccc(P(C)C)c1 | CC(=O)CCc1[c]ccc(P(C)C)c1 + [H] | 4.876
methyl: CCc1cccc(P(C)C)c1 | CCc1[c]ccc(P(C)C)c1 + [H] | 4.880
vinyl: C=CCc1cccc(P(C)C)c1 | C=CCc1[c]ccc(P(C)C)c1 + [H] | 4.889
methylsulfinyl: CP(C)c1cccc(CS(C)=O)c1 | CP(C)c1cc[c]c(CS(C)=O)c1 + [H] | 4.879

## Oxidation of the sulfur atom with hydrogen peroxide with OO

substituent: molecule | product | reaction enthalpy (eV)
nitro: O=CCSC[N+](=O)[O-] | O=CCS(=O)C[N+](=O)[O-] + O | -1.997
tert-butyl: CC(C)(C)CSCC=O | CC(C)(C)CS(=O)CC=O + O | -2.115
ethynyl: C#CCSCC=O | C#CCS(=O)CC=O + O | -2.136
methylsulfonyl: CS(=O)(=O)CSCC=O | CS(=O)(=O)CS(=O)CC=O + O | -2.091
bromo: O=CCSCBr | O=CCS(=O)CBr + O | -2.079
vinyl: C=CCSCC=O | C=CCS(=O)CC=O + O | -2.100
dimethylamino: CN(C)CSCC=O | CN(C)CS(=O)CC=O + O | -2.116
ethyl: CCCSCC=O | CCCS(=O)CC=O + O | -2.146
phenyl: O=CCSCc1ccccc1 | O=CCS(=O)Cc1ccccc1 + O | -2.160
4-aminophenyl: Nc1ccc(CSCC=O)cc1 | Nc1ccc(CS(=O)CC=O)cc1 + O | -2.175
trifluoromethyl: O=CCSCC(F)(F)F | O=CCS(=O)CC(F)(F)F + O | -2.004
formyl: O=CCSCC=O | O=CCS(=O)CC=O + O | -2.097
carbamoyl: NC(=O)CSCC=O | NC(=O)CS(=O)CC=O + O | -2.199
H: CSCC=O | CS(=O)CC=O + O | -2.153
hydroxymethyl: O=CCSCCO | O=CCS(=O)CCO + O | -2.158
fluoro: O=CCSCF | O=CCS(=O)CF + O | -1.952
carboxy: O=CCSCC(=O)O | O=CCS(=O)CC(=O)O + O | -2.120
cyano: N#CCSCC=O | N#CCS(=O)CC=O + O | -2.109
methoxycarbonyl: COC(=O)CSCC=O | COC(=O)CS(=O)CC=O + O | -2.143
cyclopropyl: O=CCSCC1CC1 | O=CCS(=O)CC1CC1 + O | -2.121
chloro: O=CCSCCl | O=CCS(=O)CCl + O | -2.071
aminomethyl: NCCSCC=O | NCCS(=O)CC=O + O | -2.178
methyl: CCSCC=O | CCS(=O)CC=O + O | -2.155
hydroxy: O=CCSCO | O=CCS(=O)CO + O | -2.163
methoxy: COCSCC=O | COCS(=O)CC=O + O | -2.036
isopropyl: CC(C)CSCC=O | CC(C)CS(=O)CC=O + O | -2.114
benzyl: O=CCSCCc1ccccc1 | O=CCS(=O)CCc1ccccc1 + O | -2.145
acetyl: CC(=O)CSCC=O | CC(=O)CS(=O)CC=O + O | -2.175
acetoxy: CC(=O)OCSCC=O | CC(=O)OCS(=O)CC=O + O | -2.020
acetamido: CC(=O)NCSCC=O | CC(=O)NCS(=O)CC=O + O | -2.195
amino: NCSCC=O | NCS(=O)CC=O + O | -2.123
mercapto: O=CCSCS | O=CCS(=O)CS + O | -2.196
4-cyanophenyl: N#Cc1ccc(CSCC=O)cc1 | N#Cc1ccc(CS(=O)CC=O)cc1 + O | -2.124